Acidities of NCC(F)F, computed (isolated molecules, 298.15 K, ±1.7 kJ/mol):

| ion formed | atom | deprotonation enthalpy (kJ/mol) |
| --- | --- | --- |
| [NH-]CC(F)F | N | 1620 |